A distorted molecule: calculated positions (Å) and forces (eV/Å, ±0.009); atoms in the order of the SMILES, hydrogens last

FC(F)(F)CC#COC(F)(F)F:

Energy above the relaxed shape: 0.518 eV

atom	x (Å)	y (Å)	z (Å)	Fx (eV/Å)	Fy (eV/Å)	Fz (eV/Å)
F1	0.348	0.804	2.789	-0.553	0.482	0.212
C2	1.036	-0.180	2.228	-0.098	0.020	1.161
F3	2.003	0.364	1.552	1.060	0.563	-1.143
F4	1.617	-0.849	3.237	-0.164	-0.456	0.056
C5	0.163	-1.067	1.416	0.888	-1.653	-2.259
C6	-0.454	-0.372	0.239	2.768	-3.261	5.466
C7	-0.925	0.176	-0.659	-1.885	2.305	-3.642
O8	-1.514	0.839	-1.609	-0.648	0.282	-0.797
C9	-0.821	0.894	-2.823	-1.396	4.188	2.169
F10	-0.583	-0.246	-3.253	0.783	-2.971	-1.733
F11	0.285	1.591	-2.616	0.533	-0.255	-0.388
F12	-1.598	1.623	-3.631	0.359	-0.881	0.129
H13	-0.566	-1.516	2.066	-0.425	-0.014	0.180
H14	0.840	-1.949	1.044	-1.220	1.653	0.593